Reaction thermochemistry (calculated, isolated molecules, 298.15 K, from a machine-learned potential, ±0.7 kcal/mol)

reaction,reaction enthalpy (kcal/mol),ΔG (kcal/mol),log10 K
COP(=O)(COC(=O)CCl)OC + Cl (hydrogen chloride) = COP(=O)(COC(C)=O)OC + ClCl (chlorine),22.9,21.8,-16.0
CO (methanol) + COP(=O)(O)COC(C)=O = COP(=O)(COC(C)=O)OC + O (water),-1.2,-0.3,0.2
CC (ethane) + COP(=O)(COC=O)OC = COP(=O)(COC(C)=O)OC + C (methane),-9.9,-9.3,6.8
CC(=O)O (acetic acid) + COP(=O)(CO)OC = COP(=O)(COC(C)=O)OC + O (water),-3.6,-1.0,0.8